Computed effects of one substituent (isolated molecules, 298.15 K, ±0.03 eV)

Addition of methanol to the carbonyl group with CO

| substituent | molecule | product | reaction enthalpy (eV) |
| --- | --- | --- | --- |
| H | COC(=O)CC=O | COC(=O)CC(O)OC | -0.693 |
| carboxymethyl | COC(=O)CC(=O)CC(=O)O | COC(=O)CC(O)(CC(=O)O)OC | -0.574 |
| chloromethyl | COC(=O)CC(=O)CCl | COC(=O)CC(O)(CCl)OC | -0.571 |
| methyl | COC(=O)CC(C)=O | COC(=O)CC(C)(O)OC | -0.568 |
| 4-(trifluoromethyl)phenyl | COC(=O)CC(=O)c1ccc(C(F)(F)F)cc1 | COC(=O)CC(O)(OC)c1ccc(C(F)(F)F)cc1 | -0.567 |
| propargyl | C#CCC(=O)CC(=O)OC | C#CCC(O)(CC(=O)OC)OC | -0.560 |
| allyl | C=CCC(=O)CC(=O)OC | C=CCC(O)(CC(=O)OC)OC | -0.557 |
| phenyl | COC(=O)CC(=O)c1ccccc1 | COC(=O)CC(O)(OC)c1ccccc1 | -0.518 |
| 2-hydroxyethyl | COC(=O)CC(=O)CCO | COC(=O)CC(O)(CCO)OC | -0.502 |

Bond dissociation enthalpy

| substituent | molecule | product | bond dissociation enthalpy (eV) |
| --- | --- | --- | --- |
| H | COCCCC(=O)O | COCCCC([O])=O + [H] | 4.738 |
| 2-hydroxyethyl | COCCC(CCO)C(=O)O | COCCC(CCO)C([O])=O + [H] | 4.743 |
| dihydroxyboryl | COCCC(B(O)O)C(=O)O | COCCC(B(O)O)C([O])=O + [H] | 4.765 |
| 4-(trifluoromethyl)phenyl | COCCC(C(=O)O)c1ccc(C(F)(F)F)cc1 | COCCC(C([O])=O)c1ccc(C(F)(F)F)cc1 + [H] | 4.772 |
| trifluoromethyl | COCCC(C(=O)O)C(F)(F)F | COCCC(C([O])=O)C(F)(F)F + [H] | 4.791 |
| hydroxymethyl | COCCC(CO)C(=O)O | COCCC(CO)C([O])=O + [H] | 4.802 |

Proton affinity

| substituent | molecule | product | proton affinity (eV) |
| --- | --- | --- | --- |
| H | NC(=O)NC=O | NC(=[OH+])NC=O | 8.784 |
| 4-(trifluoromethyl)phenyl | O=CNC(=O)Nc1ccc(C(F)(F)F)cc1 | O=CNC(=[OH+])Nc1ccc(C(F)(F)F)cc1 | 8.831 |
| dimethylphosphino | CP(C)NC(=O)NC=O | CP(C)NC(=[OH+])NC=O | 9.025 |
| ethyl | CCNC(=O)NC=O | CCNC(=[OH+])NC=O | 9.044 |
| cyclobutyl | O=CNC(=O)NC1CCC1 | O=CNC(=[OH+])NC1CCC1 | 9.159 |
| 2-oxopropyl | CC(=O)CNC(=O)NC=O | CC(=O)CNC(=[OH+])NC=O | 9.280 |